# Computed tautomers (isolated molecules, 298.15 K, ±0.4 kcal/mol)

tautomer A,tautomer B,ΔH (A to B) (kcal/mol),ΔG (A to B) (kcal/mol),B at equilibrium (%)
O=C(C1CCC1)C1CC1,OC(=C1CC1)C1CCC1,22.9,22.8,<1
O=C(C1CCC1)C1CC1,OC(=C1CCC1)C1CC1,15.1,15.0,<1